Calculated isomers (gas phase, 298.15 K):

C3H5BN4O3 (±0.9 kJ/mol):

isomer: relative enthalpy (kJ/mol)
OB(O)O/N=C\c1ncn[nH]1: 0.0
OB(O)O/N=C/c1ncn[nH]1: 12.7

C11H11ClO3 (±1 kJ/mol):

O=C(/C=C\[C@@H](O)CO)c1ccc(Cl)cc1: 0.0
O=C(/C=C/[C@@H](O)CO)c1ccc(Cl)cc1: 2.6

C6H10O2 (±0.8 kJ/mol):

C=CC/C=C/COO: 0.0
C=CC/C=C\COO: 4.1

C16H22 (±1.1 kJ/mol):

c1ccc(C[C@@H]2CC[C@H](C3CCC3)C2)cc1: 0.0
c1ccc(C[C@@H]2CC[C@@H](C3CCC3)C2)cc1: 0.3

C6H9F3O3S (±1 kJ/mol):

CC(=O)O[C@@H](C[S@@](C)=O)C(F)(F)F: 2.0
CC(=O)O[C@@H](C[S@](C)=O)C(F)(F)F: 0.0

C8H16O (±1.7 kJ/mol):

C=CC[C@@H](O)CC(C)C: 0.0
CCC[C@@H](O)CC1CC1: 28.1

C4H6FNO2 (±1.5 kJ/mol):

CC(=O)O[C@@H]1C[N@@]1F: 264.8
N#CC[C@@H](O)[C@H](O)F: 9.9
C=NOC(=O)CCF: 164.8
O=NOC/C=C/CF: 328.4
O=CC[C@@H](CF)N=O: 258.3
O=C(O)[C@@H]1C[N@@]1CF: 71.0
O=C(O)C/C=N/CF: 0.0
CC(=O)[C@@H](CF)N=O: 246.9

C5H9NO (±0.7 kJ/mol):

C=CC/C=N/CO: 0.0
C=CC/C=N\CO: 11.3